Computed deprotonation enthalpy by substituent (gas phase, 298.15 K, from a machine-learned potential, ±1.9 kJ/mol)

| substituent | molecule | product | deprotonation enthalpy (kJ/mol) |
| --- | --- | --- | --- |
| hydroxy | NCCC(N)CO | [NH-]C(CO)CCN | 1580.9 |
| fluoro | NCCC(N)CF | [NH-]C(CF)CCN | 1602.5 |
| methylthio | CSCC(N)CCN | CSCC([NH-])CCN | 1602.8 |
| benzyl | NCCC(N)CCc1ccccc1 | [NH-]C(CCN)CCc1ccccc1 | 1604.7 |
| phenyl | NCCC(N)Cc1ccccc1 | [NH-]C(CCN)Cc1ccccc1 | 1606.1 |
| methoxy | COCC(N)CCN | COCC([NH-])CCN | 1612.0 |
| vinyl | C=CCC(N)CCN | C=CCC([NH-])CCN | 1617.8 |
| cyclopropyl | NCCC(N)CC1CC1 | [NH-]C(CCN)CC1CC1 | 1619.7 |